Conformers (computed, isolated molecules, atoms numbered as in the SMILES, hydrogens last, from a machine-learned potential, ±0.4 kJ/mol)

C=C[C@H](OC/C=C\SC)C(C)C:

| conformer | shape | energy above the lowest (kJ/mol) |
| --- | --- | --- |
| 1 | C1-C2-C3-O4 -122°; C2-C3-O4-C5 77°; C3-O4-C5-C6 77°; O4-C5-C6-C7 -122°; C6-C7-S8-C9 169° | 0.0 |
| 2 | C1-C2-C3-O4 -118°; C2-C3-O4-C5 74°; C3-O4-C5-C6 -175°; O4-C5-C6-C7 -140°; C6-C7-S8-C9 153° | 0.9 |
| 3 | C1-C2-C3-O4 -117°; C2-C3-O4-C5 72°; C3-O4-C5-C6 175°; O4-C5-C6-C7 148°; C6-C7-S8-C9 -157° | 1.0 |
| 4 | C1-C2-C3-O4 14°; C2-C3-O4-C5 80°; C3-O4-C5-C6 74°; O4-C5-C6-C7 -119°; C6-C7-S8-C9 168° | 3.0 |
| 5 | C1-C2-C3-O4 -127°; C2-C3-O4-C5 68°; C3-O4-C5-C6 173°; O4-C5-C6-C7 142°; C6-C7-S8-C9 -154° | 3.0 |

c1c(C2CC2)noc1C1CC1:

| conformer | shape | energy above the lowest (kJ/mol) |
| --- | --- | --- |
| 1 | C1-C2-C3-C4 35°; O7-C8-C9-C10 145° | 0.0 |
| 2 | C1-C2-C3-C4 -123°; O7-C8-C9-C10 -105° | 0.8 |
| 3 | C1-C2-C3-C4 -129°; O7-C8-C9-C10 -136° | 1.1 |

CO[C@H]1CCC[C@@H](c2ccccc2)C1:

| conformer | shape | energy above the lowest (kJ/mol) |
| --- | --- | --- |
| 1 | C1-O2-C3-C4 165°; C6-C7-C8-C9 -117°; O2 on C3 equatorial; C8 on C7 equatorial | 0.0 |
| 2 | C1-O2-C3-C4 76°; C6-C7-C8-C9 -115°; O2 on C3 equatorial; C8 on C7 equatorial | 0.6 |
| 3 | C1-O2-C3-C4 -69°; C6-C7-C8-C9 -119°; O2 on C3 equatorial; C8 on C7 equatorial | 8.8 |
| 4 | C1-O2-C3-C4 67°; C6-C7-C8-C9 60° | 22.3 |
| 5 | C1-O2-C3-C4 159°; C6-C7-C8-C9 -127° | 23.8 |

O=C(O[C@H]1CCN[C@H]2NCCC[C@@H]21)[C@H]1CNSC1:

| conformer | shape | energy above the lowest (kJ/mol) |
| --- | --- | --- |
| 1 | O1-C2-O3-C4 2°; C2-O3-C4-C5 82°; O1-C2-C14-C15 -80°; O3 on C4 equatorial; N9 on C8 equatorial; C12 on C13 equatorial; N7 on C8 equatorial; C4 on C13 equatorial | 0.0 |
| 2 | O1-C2-O3-C4 1°; C2-O3-C4-C5 85°; O1-C2-C14-C15 -60°; O3 on C4 equatorial; N9 on C8 equatorial; C12 on C13 equatorial; N7 on C8 equatorial; C4 on C13 equatorial | 0.4 |
| 3 | O1-C2-O3-C4 -1°; C2-O3-C4-C5 -67°; O1-C2-C14-C15 -81°; O3 on C4 equatorial; N9 on C8 equatorial; C12 on C13 equatorial; N7 on C8 equatorial; C4 on C13 equatorial | 10.6 |
| 4 | O1-C2-O3-C4 -5°; C2-O3-C4-C5 135°; O1-C2-C14-C15 0° | 30.2 |

O=C(O[C@H]1CCN[C@H]2NCCC[C@@H]21)[C@@H]1CNSC1:

| conformer | shape | energy above the lowest (kJ/mol) |
| --- | --- | --- |
| 1 | O1-C2-O3-C4 3°; C2-O3-C4-C5 84°; O1-C2-C14-C15 39° | 0.0 |
| 2 | O1-C2-O3-C4 -1°; C2-O3-C4-C5 82°; O1-C2-C14-C15 146° | 3.4 |
| 3 | O1-C2-O3-C4 3°; C2-O3-C4-C5 81°; O1-C2-C14-C15 22° | 6.8 |
| 4 | O1-C2-O3-C4 5°; C2-O3-C4-C5 -64°; O1-C2-C14-C15 -1° | 8.0 |
| 5 | O1-C2-O3-C4 5°; C2-O3-C4-C5 -65°; O1-C2-C14-C15 -2° | 10.6 |

N#Cc1ccc([C@H]2CC[C@@H]([N+](=O)[O-])C2)cc1:

| conformer | shape | energy above the lowest (kJ/mol) |
| --- | --- | --- |
| 1 | C5-C6-C7-C8 118°; C9-C10-N11-O12 83° | 0.0 |
| 2 | C5-C6-C7-C8 -110°; C9-C10-N11-O12 52° | 7.5 |
| 3 | C5-C6-C7-C8 -57°; C9-C10-N11-O12 61° | 8.4 |